Bond lengths and angles, computed (isolated molecules, atoms numbered as in the SMILES, hydrogens last)

CC(=O)Oc1cc(C(C)=O)nc(C(F)(F)F)c1:

bond,length (Å)
C1-C2,1.495
C2=O3,1.195
C2-O4,1.375
O4-C5,1.377
C5:C6,1.380
C6:C7,1.393
C7-C8,1.506
C8-C9,1.499
C8=O10,1.213
C7:N11,1.332
N11:C12,1.331
C12-C13,1.512
C13-F14,1.333
C13-F15,1.333
C13-F16,1.337
C12:C17,1.385
C17:C5,1.391

angle,value (degrees)
C1-C2-O3,127.0
C1-C2-O4,109.6
O3-C2-O4,123.4
C2-O4-C5,118.9
O4-C5-C6,117.3
O4-C5-C17,122.6
C6-C5-C17,120.0
C5-C6-C7,117.9
C6-C7-C8,119.1
C6-C7-N11,123.5
C8-C7-N11,117.4
C7-C8-C9,117.5
C7-C8-O10,119.3
C9-C8-O10,123.2

CC(=O)Oc1cc(C2CC2)cc(C2CC2)n1:

bond,length (Å)
C1-C2,1.498
C2=O3,1.199
C2-O4,1.362
O4-C5,1.389
C5:C6,1.385
C6:C7,1.392
C7-C8,1.478
C8-C9,1.510
C9-C10,1.494
C7:C11,1.394
C11:C12,1.391
C12-C13,1.478
C13-C14,1.510
C14-C15,1.493
C12:N16,1.341
N16:C5,1.315
C10-C8,1.510
C15-C13,1.509

angle,value (degrees)
C1-C2-O3,126.0
C1-C2-O4,109.7
O3-C2-O4,124.3
C2-O4-C5,118.8
O4-C5-C6,120.6
O4-C5-N16,113.6
C6-C5-N16,125.7
C5-C6-C7,117.5
C6-C7-C8,122.1
C6-C7-C11,117.6
C8-C7-C11,120.3
C7-C8-C9,120.4
C7-C8-C10,119.7
C9-C8-C10,59.3

CC(=O)Oc1cc(S)cc(C(C)(C)C)n1:

bond,length (Å)
C1-C2,1.496
C2=O3,1.197
C2-O4,1.368
O4-C5,1.387
C5:C6,1.381
C6:C7,1.392
C7-S8,1.755
C7:C9,1.391
C9:C10,1.395
C10-C11,1.522
C11-C12,1.525
C11-C13,1.532
C11-C14,1.533
C10:N15,1.338
N15:C5,1.317

angle,value (degrees)
C1-C2-O3,126.6
C1-C2-O4,110.2
O3-C2-O4,123.3
C2-O4-C5,115.6
O4-C5-C6,117.9
O4-C5-N15,116.1
C6-C5-N15,126.0
C5-C6-C7,116.6
C6-C7-S8,123.0
C6-C7-C9,118.7
S8-C7-C9,118.3
C7-C9-C10,119.5
C9-C10-C11,120.4
C9-C10-N15,121.7

CC(=O)c1cc(Br)nc(S(C)(=O)=O)c1:

bond,length (Å)
C1-C2,1.502
C2=O3,1.211
C2-C4,1.507
C4:C5,1.390
C5:C6,1.391
C6-Br7,1.885
C6:N8,1.321
N8:C9,1.331
C9-S10,1.786
S10-C11,1.760
S10=O12,1.434
S10=O13,1.430
C9:C14,1.384
C14:C4,1.394

angle,value (degrees)
C1-C2-O3,122.4
C1-C2-C4,118.1
O3-C2-C4,119.5
C2-C4-C5,118.5
C2-C4-C14,122.6
C5-C4-C14,118.8
C4-C5-C6,118.0
C5-C6-Br7,119.0
C5-C6-N8,124.3
Br7-C6-N8,116.6
C6-N8-C9,116.5
N8-C9-S10,115.9
N8-C9-C14,125.1
S10-C9-C14,119.0

CC(=O)c1cc(C(C)C)cc(C(C)(C)C)n1:

bond,length (Å)
C1-C2,1.502
C2=O3,1.214
C2-C4,1.503
C4:C5,1.389
C5:C6,1.390
C6-C7,1.509
C7-C8,1.528
C7-C9,1.528
C6:C10,1.393
C10:C11,1.396
C11-C12,1.522
C12-C13,1.525
C12-C14,1.531
C12-C15,1.531
C11:N16,1.338
N16:C4,1.335

angle,value (degrees)
C1-C2-O3,122.4
C1-C2-C4,117.6
O3-C2-C4,120.0
C2-C4-C5,119.3
C2-C4-N16,116.9
C5-C4-N16,123.9
C4-C5-C6,118.6
C5-C6-C7,121.5
C5-C6-C10,117.3
C7-C6-C10,121.2
C6-C7-C8,111.0
C6-C7-C9,111.0
C8-C7-C9,110.8
C6-C10-C11,120.6